# Calculated bond strengths of C=CC(F)S(C)=O (gas phase, 298.15 K, ±1.8 kJ/mol)

| bond | radicals formed | bond dissociation enthalpy (kJ/mol) |
| --- | --- | --- |
| C-H | [CH]=CC(F)S(C)=O + hydrogen atom ([H]) | 469 |
| C-H | C=[C]C(F)S(C)=O + hydrogen atom ([H]) | 462 |
| C-C | vinyl radical ([CH]=C) + CS(=O)[CH]F | 431 |
| C-H | [CH2]S(=O)C(F)C=C + hydrogen atom ([H]) | 426 |
| C-F | C=C[CH]S(C)=O + fluorine atom ([F]) | 401 |
| C-H | C=C[C](F)S(C)=O + hydrogen atom ([H]) | 358 |
| C-S | C=CC(F)[S]=O + methyl radical ([CH3]) | 233 |
| C-S | C=C[CH]F + C[S]=O | 154 |